Proton affinities, computed (gas phase, 298.15 K, ±0.5 kcal/mol)

Cc1c[nH]c(CN)n1:

ion formed: atom; proton affinity (kcal/mol)
- Cc1c[nH]c(CN)[nH+]1: N; 236.4
- Cc1c[nH]c(C[NH3+])n1: N; 223.7

COC(O)CCN:

- COC(O)CC[NH3+]: N; 228.5

O=C1C=CC(=O)C(O)=C1:

- O=C1C=CC(=[OH+])C=C1O: O; 198.8
- O=C1C=CC(=[OH+])C(O)=C1: O; 188.6

C=C(C)C=CC(N)=O:

- C=C(C)C=CC(N)=[OH+]: O; 214.5

CCC(=O)OCC=O:

- CCC(=[OH+])OCC=O: O; 197.7
- CCC(=O)[OH+]CC=O: O; 183.6

C=CC(Cl)CO:

- C=CC(Cl)C[OH2+]: O; 185.6

COCN(C)C(=O)CF:

- COCN(C)C(=[OH+])CF: O; 213.4

C=NCC1CO1:

- C=[NH+]CC1CO1: N; 217.3